# Calculated bond dissociation enthalpies (gas phase, 298.15 K, ±0.5 kcal/mol)

## CSCN=CCC(F)(F)F

bond	radicals formed	bond dissociation enthalpy (kcal/mol)
C-S	C[S] + [CH2]N=CCC(F)(F)F	61.0
C-N	[CH2]SC + [N]=CCC(F)(F)F	68.8
C-S	methyl radical ([CH3]) + FC(F)(F)CC=NC[S]	74.7
C-H	CS[CH]N=CCC(F)(F)F + hydrogen atom ([H])	82.1
C-C	[CH2]C=NCSC + F[C](F)F	88.2
C-H	CSCN=C[CH]C(F)(F)F + hydrogen atom ([H])	91.8
C-C	[CH]=NCSC + [CH2]C(F)(F)F	92.5
C-H	[CH2]SCN=CCC(F)(F)F + hydrogen atom ([H])	95.1
C-H	CSCN=[C]CC(F)(F)F + hydrogen atom ([H])	98.7
C-F	CSCN=CC[C](F)F + fluorine atom ([F])	127.5

## FC(F)PCS

bond	radicals formed	bond dissociation enthalpy (kcal/mol)
C-P	FC(F)[PH] + [CH2]S	66.9
C-P	F[CH]F + [PH]CS	70.0
C-S	[CH2]PC(F)F + sulfanyl radical ([SH])	70.2
P-H	FC(F)[P]CS + hydrogen atom ([H])	81.1
S-H	FC(F)PC[S] + hydrogen atom ([H])	85.3
C-H	FC(F)P[CH]S + hydrogen atom ([H])	90.1
C-H	F[C](F)PCS + hydrogen atom ([H])	96.8
C-F	fluorine atom ([F]) + F[CH]PCS	113.1

## CC(=O)Oc1ncc(O)cn1

bond	radicals formed	bond dissociation enthalpy (kcal/mol)
C-O	acetyl radical (C[C]=O) + [O]c1ncc(O)cn1	81.2
O-H	CC(=O)Oc1ncc([O])cn1 + hydrogen atom ([H])	89.1
C-C	methyl radical ([CH3]) + O=[C]Oc1ncc(O)cn1	93.6
C-H	[CH2]C(=O)Oc1ncc(O)cn1 + hydrogen atom ([H])	98.8
C-O	CC([O])=O + Oc1cn[c]nc1	101.3
C-H	CC(=O)Oc1n[c]c(O)cn1 + hydrogen atom ([H])	106.6
C-O	CC(=O)Oc1nc[c]cn1 + hydroxyl radical ([OH])	111.6